Binding of pairs of molecules (computed, gas phase, best geometry found, against the relaxed molecules far apart, from a machine-learned potential, ±0.1 kcal/mol)

{"pair": "hydrazine, NN with fluorine, FF", "interaction_energy_kcal_per_mol": -2.2, "closest_contact": "N···F 2.51 Å"}
{"pair": "OC/C=C/CBr with fluoroform, FC(F)F", "interaction_energy_kcal_per_mol": -4.0, "closest_contact": "O···H 2.31 Å"}
{"pair": "OC(O)S with chloromethane, CCl", "interaction_energy_kcal_per_mol": -4.8, "closest_contact": "O···H 2.37 Å"}
{"pair": "acetone, CC(C)=O with dimethyl disulfide, CSSC", "interaction_energy_kcal_per_mol": -4.9, "closest_contact": "O···H 2.41 Å"}
{"pair": "C[C@@H](F)P(C)C with water, O", "interaction_energy_kcal_per_mol": -5.0, "closest_contact": "P···H 2.51 Å"}
{"pair": "ammonium, [NH4+] with methane, C", "interaction_energy_kcal_per_mol": -5.3, "closest_contact": "H···H 2.10 Å"}
{"pair": "F[C@@H](S)CBr with hydrogen fluoride, F", "interaction_energy_kcal_per_mol": -6.2, "closest_contact": "F···H 1.81 Å"}
{"pair": "CO[C@@H](C)N=O with methanol, CO", "interaction_energy_kcal_per_mol": -6.4, "closest_contact": "O···H 1.97 Å"}
{"pair": "dimethyl disulfide, CSSC with bromine, BrBr", "interaction_energy_kcal_per_mol": -7.0, "closest_contact": "S···Br 2.84 Å"}
{"pair": "C#C[C@@H](C)O with acetic acid, CC(=O)O", "interaction_energy_kcal_per_mol": -8.9, "closest_contact": "O···H 1.77 Å"}
{"pair": "hydroxylamine, NO with hydroxylamine, NO", "interaction_energy_kcal_per_mol": -12.1, "closest_contact": "N···H 1.91 Å"}
{"pair": "guanidinium, NC(N)=[NH2+] with OC=O", "interaction_energy_kcal_per_mol": -17.3, "closest_contact": "H···O 1.96 Å"}

8
NN and FF, interaction energy -2.2 kcal/mol
N 0.49 0.63 0.29
N 0.85 -0.17 -0.84
H 1.33 0.78 0.83
H 0.13 1.53 0.02
H 0.03 -0.71 -1.09
H 1.10 0.40 -1.63
F -1.42 -0.79 1.08
F -2.52 -1.67 1.34

18
OC/C=C/CBr and FC(F)F, interaction energy -4.0 kcal/mol
O 2.16 0.52 -0.80
C 0.92 0.97 -1.35
C -0.02 1.20 -0.22
C -1.16 0.53 -0.06
C -2.07 0.74 1.09
Br -3.80 1.43 0.47
H 2.82 0.53 -1.49
H 1.07 1.89 -1.91
H 0.51 0.21 -2.02
H 0.28 1.95 0.51
H -1.45 -0.23 -0.78
H -2.31 -0.19 1.60
H -1.69 1.47 1.79
F 1.76 -3.18 0.94
C 0.99 -2.15 0.63
F 0.42 -2.40 -0.55
F 0.02 -2.07 1.55
H 1.56 -1.23 0.59

13
OC(O)S and CCl, interaction energy -4.8 kcal/mol
O 0.80 1.16 0.23
C -0.36 0.87 0.95
O -0.24 -0.27 1.73
S -0.73 2.27 2.05
H 1.50 1.30 0.88
H -1.14 0.76 0.20
H -0.24 -1.02 1.13
H -1.49 1.55 2.89
C 0.46 -1.24 -2.12
Cl -0.48 -2.22 -0.96
H 0.80 -0.34 -1.60
H 1.30 -1.84 -2.45
H -0.19 -0.99 -2.94